Computed forces (±0.009 eV/Å), one bond to hydrogen stretched or pressed. Atoms in the order of the SMILES, hydrogens last

| molecule | bond | relaxed length (Å) | length (Å) | force on H, away from its neighbour (eV/Å) | energy above the relaxed shape (eV) |
| --- | --- | --- | --- | --- | --- |
| NC/C=C\OCCl | C3–H12 | 1.080 | 0.994 | 3.954 | 0.159 |